Bond dissociation enthalpies, calculated (gas phase, 298.15 K, from a machine-learned potential, ±2 kJ/mol):

O=[N+]([O-])c1ccncc1C1CC1

bond	radicals formed	bond dissociation enthalpy (kJ/mol)
C-C	O=[N+]([O-])c1[c]cncc1 + [CH]1CC1	477.4
C-H	O=[N+]([O-])c1[c]cncc1C1CC1 + [H] (hydrogen atom)	484.0
C-H	O=[N+]([O-])c1c[c]ncc1C1CC1 + [H] (hydrogen atom)	453.7
C-H	O=[N+]([O-])c1ccn[c]c1C1CC1 + [H] (hydrogen atom)	446.5
C-H	O=[N+]([O-])c1ccncc1[C]1CC1 + [H] (hydrogen atom)	406.8
C-H	O=[N+]([O-])c1ccncc1C1[CH]C1 + [H] (hydrogen atom)	455.8
C-N	O=[N+][O-] + [c]1ccncc1C1CC1	283.4

O=[N+]([O-])c1ccncc1CO

bond	radicals formed	bond dissociation enthalpy (kJ/mol)
C-C	O=[N+]([O-])c1[c]cncc1 + [CH2]O	427.1
C-O	[CH2]c1cnccc1[N+](=O)[O-] + [OH] (hydroxyl radical)	345.7
C-H	O=[N+]([O-])c1[c]cncc1CO + [H] (hydrogen atom)	484.8
C-H	O=[N+]([O-])c1c[c]ncc1CO + [H] (hydrogen atom)	454.6
C-H	O=[N+]([O-])c1ccn[c]c1CO + [H] (hydrogen atom)	453.4
C-H	O=[N+]([O-])c1ccncc1[CH]O + [H] (hydrogen atom)	345.1
O-H	[O]Cc1cnccc1[N+](=O)[O-] + [H] (hydrogen atom)	445.7
C-N	O=[N+][O-] + OCc1[c]ccnc1	294.9